Geometry (computed, gas phase, Å, at the energy minimum)

21
C7H9FO4
C 0.84 0.55 1.13
H -0.31 2.32 -2.43
H 0.23 -3.85 -0.60
H -1.50 -3.45 -0.76
H -0.26 -2.47 -1.58
C -0.14 2.38 -0.28
H -0.72 2.75 0.57
O 1.92 -0.97 2.54
H 0.81 2.91 -0.27
H 1.13 1.33 1.82
C -0.50 -3.05 -0.70
H -1.85 2.17 -1.58
H 2.01 -1.92 2.61
O -0.26 0.09 -0.92
F -1.08 4.03 -1.69
O -1.28 -1.75 1.19
C 0.12 0.90 -0.09
C -0.88 2.66 -1.57
O 0.94 -1.80 0.70
C -0.41 -2.14 0.48
C 1.19 -0.70 1.45
SMILES: CC(=O)O/C(O)=C\C(=O)CCF